# Calculated geometry (gas phase, Å, at the energy minimum)

23
C8H12O2S
H 3.286 0.038 -1.573
C 2.723 0.033 -0.635
C -2.793 -0.225 -0.951
H -2.357 1.731 -0.231
H 1.920 -2.020 -0.688
H 4.484 0.451 0.563
H 3.141 -0.247 1.470
C -1.930 0.732 -0.167
H -1.864 0.786 3.299
C 3.672 -0.273 0.520
H 4.111 -1.265 0.409
C 0.318 -0.725 -0.853
H -0.403 -1.531 -0.911
C -1.759 0.309 1.253
S -0.333 0.894 -1.053
H -1.414 -0.704 1.411
H -4.013 -0.276 -2.358
O -3.537 0.410 -1.872
C -2.008 1.118 2.281
H 2.298 1.030 -0.520
C 1.625 -0.976 -0.727
O -2.809 -1.420 -0.800
H -2.357 2.131 2.131

Structure: C=C[C@@H](S/C=C\CC)C(=O)O